# Calculated reaction enthalpies from bond strengths (isolated molecules, 298.15 K, bond dissociation enthalpies in kcal/mol, machine-learned potential, ±0.5 kcal/mol)

COc1c[nH]c(C2CC2)n1 + CCl -> C + COc1nc(C2CC2)[nH]c1Cl: ΔH -2.0 kcal/mol
  broken: H-C in COc1c[nH]c(C2CC2)n1 114.5, C-Cl in CCl 83.6
  formed: H-C in C 104.7, C-Cl in COc1nc(C2CC2)[nH]c1Cl 95.4